Computed bonds broken and formed (isolated molecules, 298.15 K, bond dissociation enthalpies in kcal/mol, ±0.6 kcal/mol):

CC(=O)C1CC(C(N)=O)C(=O)O1 + hydrogen bromide (Br) -> bromomethane (CBr) + NC(=O)C1CC(C=O)OC1=O
Broken: C-C in CC(=O)C1CC(C(N)=O)C(=O)O1 86.6, Br-H in hydrogen bromide (Br) 87.2
Formed: C-Br in bromomethane (CBr) 70.2, C-H in NC(=O)C1CC(C=O)OC1=O 90.2
ΔH = 173.8 - 160.4 = 13.4 kcal/mol